# Proton affinities of C=CCOC(=O)Cc1ccc(N)cc1, computed (isolated molecules, 298.15 K, ±0.03 eV)

| ion formed | atom | proton affinity (eV) |
| --- | --- | --- |
| C=CCOC(=O)Cc1ccc([NH3+])cc1 | N | 9.183 |
| C=CCOC(=[OH+])Cc1ccc(N)cc1 | O | 9.157 |
| C=CC[OH+]C(=O)Cc1ccc(N)cc1 | O | 8.398 |